Bond lengths and angles, calculated (isolated molecules, atoms numbered as in the SMILES, hydrogens last)

Cl[C@@H]1CN[C@H]2NCNC[C@H]21

bond	length (Å)
Cl1-C2	1.780
C2-C3	1.519
C3-N4	1.465
N4-C5	1.462
C5-N6	1.464
N6-C7	1.443
C7-N8	1.460
N8-C9	1.456
C9-C10	1.519
C10-C2	1.518
C10-C5	1.544

angle	value (degrees)
Cl1-C2-C3	112.5
Cl1-C2-C10	113.1
C3-C2-C10	102.0
C2-C3-N4	101.9
C3-N4-C5	110.2
N4-C5-N6	108.0
N4-C5-C10	104.6
N6-C5-C10	114.8
C5-N6-C7	113.1
N6-C7-N8	111.3
C7-N8-C9	109.2
N8-C9-C10	109.4
C9-C10-C2	116.2
C9-C10-C5	114.4

CC(=O)O[C@@H](CS)[C@@H]1CO1

bond	length (Å)
C1-C2	1.498
C2=O3	1.204
C2-O4	1.349
O4-C5	1.441
C5-C6	1.521
C6-S7	1.811
C5-C8	1.495
C8-C9	1.459
C9-O10	1.430
O10-C8	1.425

angle	value (degrees)
C1-C2-O3	125.7
C1-C2-O4	110.8
O3-C2-O4	123.4
C2-O4-C5	115.5
O4-C5-C6	108.6
O4-C5-C8	105.7
C6-C5-C8	113.1
C5-C6-S7	113.4
C5-C8-C9	120.6
C5-C8-O10	115.6
C9-C8-O10	59.4
C8-C9-O10	59.1
C9-O10-C8	61.5

OCc1ccc2ccccc2c1

bond	length (Å)
O1-C2	1.422
C2-C3	1.502
C3:C4	1.419
C4:C5	1.368
C5:C6	1.419
C6:C7	1.416
C7:C8	1.372
C8:C9	1.412
C9:C10	1.372
C10:C11	1.416
C11:C12	1.419
C12:C3	1.371
C11:C6	1.418

angle	value (degrees)
O1-C2-C3	112.3
C2-C3-C4	119.4
C2-C3-C12	121.2
C4-C3-C12	119.4
C3-C4-C5	120.7
C4-C5-C6	120.8
C5-C6-C7	122.1
C5-C6-C11	118.8
C7-C6-C11	119.1
C6-C7-C8	120.7
C7-C8-C9	120.3
C8-C9-C10	120.2
C9-C10-C11	120.6
C10-C11-C12	121.9

C=CCCC(=O)C(=O)Cc1ccc(Cl)cc1

bond	length (Å)
C1=C2	1.332
C2-C3	1.497
C3-C4	1.539
C4-C5	1.502
C5=O6	1.211
C5-C7	1.541
C7=O8	1.210
C7-C9	1.510
C9-C10	1.511
C10:C11	1.393
C11:C12	1.390
C12:C13	1.387
C13-Cl14	1.732
C13:C15	1.389
C15:C16	1.389
C16:C10	1.395

angle	value (degrees)
C1-C2-C3	124.2
C2-C3-C4	112.3
C3-C4-C5	111.0
C4-C5-O6	124.5
C4-C5-C7	116.6
O6-C5-C7	118.9
C5-C7-O8	119.7
C5-C7-C9	116.6
O8-C7-C9	123.7
C7-C9-C10	108.8
C9-C10-C11	121.1
C9-C10-C16	119.9
C11-C10-C16	119.0
C10-C11-C12	120.8

O=CCC(=O)[C@@H](O)c1ccc(F)cc1

bond	length (Å)
O1=C2	1.206
C2-C3	1.508
C3-C4	1.510
C4=O5	1.212
C4-C6	1.528
C6-O7	1.401
C6-C8	1.510
C8:C9	1.394
C9:C10	1.389
C10:C11	1.385
C11-F12	1.342
C11:C13	1.382
C13:C14	1.392
C14:C8	1.392

angle	value (degrees)
O1-C2-C3	125.2
C2-C3-C4	115.8
C3-C4-O5	120.8
C3-C4-C6	119.8
O5-C4-C6	119.4
C4-C6-O7	109.2
C4-C6-C8	110.7
O7-C6-C8	111.3
C6-C8-C9	119.9
C6-C8-C14	120.6
C9-C8-C14	119.4
C8-C9-C10	120.6
C9-C10-C11	118.5
C10-C11-F12	118.8

C#C[C@@H](N)C(=O)NCC(F)F

bond	length (Å)
C1#C2	1.205
C2-C3	1.465
C3-N4	1.464
C3-C5	1.538
C5=O6	1.216
C5-N7	1.350
N7-C8	1.439
C8-C9	1.510
C9-F10	1.357
C9-F11	1.361

angle	value (degrees)
C1-C2-C3	176.2
C2-C3-N4	113.9
C2-C3-C5	110.2
N4-C3-C5	111.4
C3-C5-O6	122.0
C3-C5-N7	114.1
O6-C5-N7	123.9
C5-N7-C8	120.6
N7-C8-C9	111.4
C8-C9-F10	109.1
C8-C9-F11	109.6
F10-C9-F11	107.2